Bond dissociation enthalpy by substituent (calculated, isolated molecules, 298.15 K, ±0.5 kcal/mol)

| substituent | molecule | product | bond dissociation enthalpy (kcal/mol) |
| --- | --- | --- | --- |
| methylthio | CSc1cocc1N(C)C | CSc1[c]occ1N(C)C + [H] | 120.0 |
| carbamoyl | CN(C)c1cocc1C(N)=O | CN(C)c1co[c]c1C(N)=O + [H] | 120.9 |
| methylsulfonyl | CN(C)c1cocc1S(C)(=O)=O | CN(C)c1co[c]c1S(C)(=O)=O + [H] | 121.5 |
| ethyl | CCc1cocc1N(C)C | CCc1[c]occ1N(C)C + [H] | 118.8 |
| cyano | CN(C)c1cocc1C#N | CN(C)c1co[c]c1C#N + [H] | 120.4 |
| formyl | CN(C)c1cocc1C=O | CN(C)c1co[c]c1C=O + [H] | 118.9 |
| dimethylamino | CN(C)c1cocc1N(C)C | CN(C)c1[c]occ1N(C)C + [H] | 118.8 |
| ethynyl | C#Cc1cocc1N(C)C | C#Cc1[c]occ1N(C)C + [H] | 119.9 |
| trifluoromethyl | CN(C)c1cocc1C(F)(F)F | CN(C)c1co[c]c1C(F)(F)F + [H] | 120.4 |
| cyclopropyl | CN(C)c1cocc1C1CC1 | CN(C)c1co[c]c1C1CC1 + [H] | 118.9 |
| carboxy | CN(C)c1cocc1C(=O)O | CN(C)c1co[c]c1C(=O)O + [H] | 119.9 |
| acetoxy | CC(=O)Oc1cocc1N(C)C | CC(=O)Oc1[c]occ1N(C)C + [H] | 120.4 |
| nitro | CN(C)c1cocc1[N+](=O)[O-] | CN(C)c1co[c]c1[N+](=O)[O-] + [H] | 121.4 |
| phenyl | CN(C)c1cocc1-c1ccccc1 | CN(C)c1co[c]c1-c1ccccc1 + [H] | 119.2 |
| acetyl | CC(=O)c1cocc1N(C)C | CC(=O)c1[c]occ1N(C)C + [H] | 118.2 |
| methoxy | COc1cocc1N(C)C | COc1[c]occ1N(C)C + [H] | 119.9 |
| methyl | Cc1cocc1N(C)C | Cc1[c]occ1N(C)C + [H] | 119.1 |
| benzyl | CN(C)c1cocc1Cc1ccccc1 | CN(C)c1co[c]c1Cc1ccccc1 + [H] | 119.4 |
| tert-butyl | CN(C)c1cocc1C(C)(C)C | CN(C)c1co[c]c1C(C)(C)C + [H] | 118.9 |
| isopropyl | CC(C)c1cocc1N(C)C | CC(C)c1[c]occ1N(C)C + [H] | 118.7 |
| vinyl | C=Cc1cocc1N(C)C | C=Cc1[c]occ1N(C)C + [H] | 119.2 |
| fluoro | CN(C)c1cocc1F | CN(C)c1co[c]c1F + [H] | 121.1 |
| methoxycarbonyl | COC(=O)c1cocc1N(C)C | COC(=O)c1[c]occ1N(C)C + [H] | 119.8 |
| aminomethyl | CN(C)c1cocc1CN | CN(C)c1co[c]c1CN + [H] | 119.0 |
| mercapto | CN(C)c1cocc1S | CN(C)c1co[c]c1S + [H] | 120.1 |
| H | CN(C)c1ccoc1 | CN(C)c1c[c]oc1 + [H] | 119.2 |
| amino | CN(C)c1cocc1N | CN(C)c1co[c]c1N + [H] | 119.9 |
| chloro | CN(C)c1cocc1Cl | CN(C)c1co[c]c1Cl + [H] | 120.8 |
| acetamido | CC(=O)Nc1cocc1N(C)C | CC(=O)Nc1[c]occ1N(C)C + [H] | 121.4 |
| hydroxy | CN(C)c1cocc1O | CN(C)c1co[c]c1O + [H] | 120.9 |
| bromo | CN(C)c1cocc1Br | CN(C)c1co[c]c1Br + [H] | 120.8 |
| hydroxymethyl | CN(C)c1cocc1CO | CN(C)c1co[c]c1CO + [H] | 119.5 |